## Reaction enthalpies from bond strengths (calculated, isolated molecules, 298.15 K, bond dissociation enthalpies in kcal/mol, ±0.6 kcal/mol)

C#Cc1oc(C(C)C)cc1Cc1ccccc1 + hydrogen fluoride, F -> fluoromethane, CF + C#Cc1oc(CC)cc1Cc1ccccc1
Broken: C-C in C#Cc1oc(C(C)C)cc1Cc1ccccc1 73.4, F-H in hydrogen fluoride, F 136.3
Formed: C-F in fluoromethane, CF 110.3, C-H in C#Cc1oc(CC)cc1Cc1ccccc1 83.8
ΔH = 209.7 - 194.1 = 15.6 kcal/mol

N#CC=C(O)CCO + methane, C -> ethanol, CCO + CC(O)=CC#N
Broken: C-C in N#CC=C(O)CCO 75.6, C-H in methane, C 104.7
Formed: C-C in ethanol, CCO 87.0, C-H in CC(O)=CC#N 90.0
ΔH = 180.3 - 177.0 = 3.3 kcal/mol